## Tautomers (computed, gas phase, 298.15 K, ±0.02 eV)

tautomer A	tautomer B	ΔH (A to B) (eV)	ΔG (A to B) (eV)
C#CCNC(=O)OCC(N)=O	C#CCN=C(O)OCC(=N)O	1.285	1.308
C#CCNC(=O)OCC(N)=O	C#CCNC(=O)OCC(=N)O	0.507	0.528
C#CCNC(=O)OCC(N)=O	C#CCN=C(O)OCC(N)=O	0.802	0.809
C#CCNC(=O)OCC(N)=O	C#CCN=C(O)OC=C(N)O	1.821	1.835
CC(C)C1C(=O)NC(=O)C1OC(F)(F)F	CC(C)C1=C(O)N=C(O)C1OC(F)(F)F	1.437	1.408
CC(C)C1C(=O)NC(=O)C1OC(F)(F)F	CC(C)C1C(=O)N=C(O)C1OC(F)(F)F	0.686	0.684
CC(C)C1C(=O)NC(=O)C1OC(F)(F)F	CC(C)C1=C(O)NC(=O)C1OC(F)(F)F	0.997	0.976
CC(C)C1C(=O)NC(=O)C1OC(F)(F)F	CC(C)C1C(O)=NC(O)=C1OC(F)(F)F	1.383	1.362
CC(=O)CC1C=C([Si](C)(C)C)C1	CC(O)=CC1C=C([Si](C)(C)C)C1	0.415	0.458
CC(=O)CC1C=C([Si](C)(C)C)C1	C=C(O)CC1C=C([Si](C)(C)C)C1	0.510	0.543